**Computed reaction thermochemistry (gas phase, 298.15 K, from a machine-learned potential, ±0.7 kcal/mol)**

reaction: type; reaction enthalpy (kcal/mol)
O=C(O)CC(=O)C=CC[N+](=O)[O-] + 3 hydrogen ([H][H]) → NCC=CC(=O)CC(=O)O + 2 water (O): reduction of the nitro group with hydrogen; -107.0
O=C(O)CC=CC(=O)CBr + chlorine (ClCl) → O=C(C=CC(Cl)C(=O)O)CBr + hydrogen chloride (Cl): chlorination of a saturated carbon; -23.4
O=C(O)CC=CC(=O)CC1CC1 + hydrogen chloride (Cl) → O=C(O)CCC(Cl)C(=O)CC1CC1: addition of hydrogen chloride to the C=C bond; -13.3
O=C(O)CC=CC(=O)CCl + chlorine (ClCl) → O=C(O)CC=CC(=O)C(Cl)Cl + hydrogen chloride (Cl): chlorination of a saturated carbon; -25.3